**Computed bond lengths and angles (isolated molecules, atoms numbered as in the SMILES, hydrogens last)**

**O=C(O)Cc1ccc(C(=O)O)o1**

bond    length (Å)
O1=C2   1.201
C2-O3   1.347
C2-C4   1.504
C4-C5   1.486
C5:C6   1.361
C6:C7   1.426
C7:C8   1.360
C8-C9   1.460
C9=O10  1.203
C9-O11  1.350
C8:O12  1.359
O12:C5  1.357

angle      value (degrees)
O1-C2-O3   122.8
O1-C2-C4   127.2
O3-C2-C4   110.0
C2-C4-C5   115.1
C4-C5-C6   135.6
C4-C5-O12  113.7
C6-C5-O12  110.7
C5-C6-C7   105.9
C6-C7-C8   106.2
C7-C8-C9   132.9
C7-C8-O12  110.5
C9-C8-O12  116.7
C8-C9-O10  125.5
C8-C9-O11  111.0

**NC(=O)c1cnc(C(=O)O)nc1**

bond     length (Å)
N1-C2    1.359
C2=O3    1.215
C2-C4    1.496
C4:C5    1.391
C5:N6    1.330
N6:C7    1.337
C7-C8    1.518
C8=O9    1.194
C8-O10   1.337
C7:N11   1.326
N11:C12  1.332
C12:C4   1.391

angle      value (degrees)
N1-C2-O3   123.0
N1-C2-C4   116.3
O3-C2-C4   120.7
C2-C4-C5   118.3
C2-C4-C12  125.2
C5-C4-C12  116.4
C4-C5-N6   121.6
C5-N6-C7   116.6
N6-C7-C8   115.4
N6-C7-N11  127.0
C8-C7-N11  117.7
C7-C8-O9   123.4
C7-C8-O10  113.1
O9-C8-O10  123.5

**CS(=O)(=O)c1cccc(NCN)c1**

bond     length (Å)
C1-S2    1.768
S2=O3    1.433
S2=O4    1.434
S2-C5    1.766
C5:C6    1.387
C6:C7    1.393
C7:C8    1.385
C8:C9    1.404
C9-N10   1.385
N10-C11  1.455
C11-N12  1.446
C9:C13   1.398
C13:C5   1.391

angle      value (degrees)
C1-S2-O3   107.7
C1-S2-O4   107.6
C1-S2-C5   103.1
O3-S2-O4   120.6
O3-S2-C5   108.3
O4-S2-C5   108.1
S2-C5-C6   119.2
S2-C5-C13  118.1
C6-C5-C13  122.7
C5-C6-C7   117.7
C6-C7-C8   120.7
C7-C8-C9   121.3
C8-C9-N10  119.8
C8-C9-C13  118.2

**O=S(=O)([C@@H]1CC[C@@H]2NCOC[C@@H]21)[C@H]1NCCCO1**

bond     length (Å)
O1=S2    1.442
S2=O3    1.443
S2-C4    1.780
C4-C5    1.539
C5-C6    1.544
C6-C7    1.539
C7-N8    1.458
N8-C9    1.439
C9-O10   1.416
O10-C11  1.418
C11-C12  1.528
S2-C13   1.848
C13-N14  1.429
N14-C15  1.466
C15-C16  1.518
C16-C17  1.514
C17-O18  1.440
C12-C4   1.531
O18-C13  1.385
C12-C7   1.543

angle      value (degrees)
O1-S2-O3   119.1
O1-S2-C4   107.6
O1-S2-C13  110.8
O3-S2-C4   109.9
O3-S2-C13  104.9
C4-S2-C13  103.6
S2-C4-C5   114.5
S2-C4-C12  113.3
C5-C4-C12  105.7
C4-C5-C6   104.7
C5-C6-C7   106.2
C6-C7-N8   113.1
C6-C7-C12  104.7
N8-C7-C12  114.7

**C=C(C)C(=O)/C=C/[C@@H](O)C(N)=O**

bond     length (Å)
C1=C2    1.339
C2-C3    1.497
C2-C4    1.490
C4=O5    1.221
C4-C6    1.488
C6=C7    1.333
C7-C8    1.499
C8-O9    1.395
C8-C10   1.537
C10-N11  1.350
C10=O12  1.217

angle        value (degrees)
C1-C2-C3     122.6
C1-C2-C4     122.1
C3-C2-C4     115.3
C2-C4-O5     119.2
C2-C4-C6     120.0
O5-C4-C6     120.8
C4-C6-C7     119.5
C6-C7-C8     123.8
C7-C8-O9     112.2
C7-C8-C10    111.1
O9-C8-C10    108.4
C8-C10-N11   116.9
C8-C10-O12   119.5
N11-C10-O12  123.5

**C=C[C@@H](OC/C=C/CO)Oc1ccccc1**

bond     length (Å)
C1=C2    1.330
C2-C3    1.501
C3-O4    1.402
O4-C5    1.436
C5-C6    1.494
C6=C7    1.330
C7-C8    1.500
C8-O9    1.411
C3-O10   1.408
O10-C11  1.366
C11:C12  1.392
C12:C13  1.394
C13:C14  1.389
C14:C15  1.394
C15:C16  1.387
C16:C11  1.395

angle        value (degrees)
C1-C2-C3     125.4
C2-C3-O4     111.6
C2-C3-O10    107.9
O4-C3-O10    113.4
C3-O4-C5     115.5
O4-C5-C6     110.7
C5-C6-C7     123.9
C6-C7-C8     124.2
C7-C8-O9     113.9
C3-O10-C11   118.6
O10-C11-C12  124.7
O10-C11-C16  115.0
C12-C11-C16  120.2
C11-C12-C13  119.1